A relaxed molecule, calculated positions (Å). Atoms in the order of the SMILES, hydrogens last

C=CC[C@H](O)C(=O)COC(C)=O

Double bonds: C1=C2, C6=O7, C10=O12

C4 [C@H]: H18, O5, C6 anticlockwise seen from C3

{"atoms": ["C", "C", "C", "C", "O", "C", "O", "C", "O", "C", "C", "O", "H", "H", "H", "H", "H", "H", "H", "H", "H", "H", "H", "H"],
 "positions": [[0.736, -0.106, 2.713], [1.747, 0.083, 1.866], [1.748, 1.088, 0.758], [1.931, 0.493, -0.654], [2.51, 1.438, -1.513], [0.59, 0.064, -1.225], [0.071, 0.715, -2.103], [-0.053, -1.187, -0.671], [-1.413, -1.291, -1.059], [-2.213, -0.373, -0.473], [-3.612, -0.47, -0.991], [-1.814, 0.403, 0.358], [-0.183, 0.457, 2.617], [0.803, -0.83, 3.512], [2.651, -0.508, 1.978], [2.598, 1.761, 0.882], [0.841, 1.694, 0.788], [2.59, -0.38, -0.591], [1.808, 1.711, -2.119], [0.451, -2.051, -1.102], [0.054, -1.212, 0.411], [-4.241, 0.24, -0.468], [-3.609, -0.255, -2.058], [-3.986, -1.482, -0.856]]}